Relaxed molecules, computed positions (Å). Atoms in the order of the SMILES, hydrogens last

C[Si](C)(C)CCCS(C)(=O)=O

C1: at (-0.653, -2.035, 2.135)
Si2: at (-0.858, -0.181, 2.032)
C3: at (-2.609, 0.232, 1.527)
C4: at (-0.475, 0.594, 3.688)
C5: at (0.339, 0.509, 0.756)
C6: at (0.137, -0.053, -0.653)
C7: at (1.138, 0.534, -1.640)
S8: at (0.875, -0.144, -3.260)
C9: at (2.110, 0.645, -4.246)
O10: at (-0.409, 0.294, -3.727)
O11: at (1.177, -1.547, -3.213)
H12: at (0.374, -2.306, 2.386)
H13: at (-1.304, -2.455, 2.903)
H14: at (-0.903, -2.517, 1.190)
H15: at (-3.322, -0.126, 2.271)
H16: at (-2.749, 1.310, 1.425)
H17: at (-2.869, -0.228, 0.573)
H18: at (0.545, 0.372, 4.002)
H19: at (-0.582, 1.680, 3.651)
H20: at (-1.149, 0.222, 4.461)
H21: at (0.239, 1.599, 0.737)
H22: at (1.361, 0.303, 1.092)
H23: at (0.249, -1.138, -0.649)
H24: at (-0.871, 0.163, -1.008)
H25: at (1.024, 1.616, -1.724)
H26: at (2.164, 0.297, -1.355)
H27: at (3.094, 0.387, -3.867)
H28: at (1.945, 1.719, -4.237)
H29: at (1.979, 0.252, -5.252)

Double bonds: S8=O10, S8=O11

Angles: C1–Si2–C3 110°, C1–Si2–C4 110°, C1–Si2–C5 109°, C3–Si2–C4 110°, C3–Si2–C5 109°, C4–Si2–C5 109°, Si2–C5–C6 114°, C5–C6–C7 112°, C6–C7–S8 110°, C7–S8–C9 104°, C7–S8–O10 108°, C7–S8–O11 108°, C9–S8–O10 108°, C9–S8–O11 108°, O10–S8–O11 120°

COc1ccc(-c2c[nH]c(=O)nc2N)cc1

C1: at (-3.108, 2.805, -2.322)
O2: at (-3.243, 2.011, -1.158)
C3: at (-2.140, 1.345, -0.734)
C4: at (-0.905, 1.375, -1.377)
C5: at (0.164, 0.655, -0.848)
C6: at (0.026, -0.106, 0.312)
C7: at (1.168, -0.838, 0.897)
C8: at (1.539, -0.663, 2.188)
N9: at (2.579, -1.351, 2.711)
C10: at (3.351, -2.268, 1.975)
O11: at (4.283, -2.819, 2.521)
N12: at (2.966, -2.476, 0.676)
C13: at (1.956, -1.811, 0.171)
N14: at (1.650, -2.058, -1.127)
C15: at (-1.227, -0.129, 0.936)
C16: at (-2.295, 0.588, 0.429)
H17: at (-2.841, 2.195, -3.186)
H18: at (-2.357, 3.585, -2.181)
H19: at (-4.078, 3.262, -2.486)
H20: at (-0.756, 1.956, -2.274)
H21: at (1.125, 0.704, -1.343)
H22: at (1.035, 0.034, 2.844)
H23: at (2.872, -1.212, 3.663)
H24: at (0.757, -1.773, -1.483)
H25: at (2.105, -2.853, -1.541)
H26: at (-1.364, -0.728, 1.827)
H27: at (-3.262, 0.572, 0.910)

Double bond: C10=O11
Aromatic bonds: C3:C4, C3:C16, C4:C5, C5:C6, C6:C15, C7:C8, C7:C13, C8:N9, N9:C10, C10:N12, N12:C13, C15:C16

Angles: C1–O2–C3 117°, O2–C3–C4 124°, O2–C3–C16 116°, C4–C3–C16 120°, C3–C4–C5 120°, C4–C5–C6 121°, C5–C6–C7 122°, C5–C6–C15 118°, C7–C6–C15 120°, C6–C7–C8 122°, C6–C7–C13 124°, C8–C7–C13 115°, C7–C8–N9 121°, C8–N9–C10 123°, N9–C10–O11 119°, N9–C10–N12 116°, O11–C10–N12 125°, C10–N12–C13 120°, C7–C13–N12 125°, C7–C13–N14 119°, N12–C13–N14 117°, C6–C15–C16 121°, C3–C16–C15 120°